Calculated reaction energies (gas phase, 298.15 K, ±3 to 5 kJ/mol)

| reaction | heat of reaction (kJ/mol) | ΔG (kJ/mol) |
| --- | --- | --- |
| C[Si](C)(C)CC(Cl)=C=O + methane (C) → CC[Si](C)(C)C + O=C=CCl | 28.9 | 18.4 |
| C[Si](C)(C)CC(Cl)=C=O + chlorine (ClCl) → C[Si](C)(C)C(Cl)C(Cl)=C=O + hydrogen chloride (Cl) | -119.9 | -116.7 |
| C[Si](C)(C)CC(Cl)=C=O + chlorine (ClCl) → C[Si](C)(CCl)CC(Cl)=C=O + hydrogen chloride (Cl) | -108.8 | -105.0 |
| C[Si](C)(C)CC(Cl)=C=O + methane (C) → CC(Cl)=C=O + C[Si](C)(C)C | 4.4 | 0.0 |
| NC(=O)CNc1cccc(CO)c1 + chlorine (ClCl) → NC(=O)CNc1cc(CO)ccc1Cl + hydrogen chloride (Cl) | -125.1 | -123.4 |
| NC(=O)CNc1cccc(CO)c1 + nitric acid (O[N+](=O)[O-]) → NC(=O)CNc1cccc(CO)c1[N+](=O)[O-] + water (O) | -122.7 | -112.6 |
| NC(=O)CNc1cccc(CO)c1 + methane (C) → acetamide (CC(N)=O) + CNc1cccc(CO)c1 | 23.2 | 7.0 |
| NC(=O)CNc1cccc(CO)c1 + chlorine (ClCl) → NC(=O)CNc1cccc(CO)c1Cl + hydrogen chloride (Cl) | -126.5 | -122.9 |
| COC(=O)C=CC(=O)OO + water (O) → methanol (CO) + O=C(O)C=CC(=O)OO | 23.4 | 18.3 |
| COC(=O)C=CC(=O)OO + 1,3-butadiene (C=CC=C) → COC(=O)C1CC=CCC1C(=O)OO | -170.6 | -108.3 |
| COC(=O)C=CC(=O)OO + hydrogen chloride (Cl) → COC(=O)CC(Cl)C(=O)OO | -45.4 | -0.4 |
| COC(=O)C=CC(=O)OO + water (O) → COC(=O)CC(O)C(=O)OO | -41.1 | 8.3 |
| N#Cc1ccc(-c2ccnc(O)c2)cc1 + nitric acid (O[N+](=O)[O-]) → N#Cc1ccc(-c2ccnc(O)c2)cc1[N+](=O)[O-] + water (O) | -96.6 | -89.6 |
| N#Cc1ccc(-c2ccnc(O)c2)cc1 + chlorine (ClCl) → N#Cc1ccc(-c2ccnc(O)c2)c(Cl)c1 + hydrogen chloride (Cl) | -109.4 | -106.4 |
| N#Cc1ccc(-c2ccnc(O)c2)cc1 + nitric acid (O[N+](=O)[O-]) → N#Cc1ccc(-c2ccnc(O)c2)c([N+](=O)[O-])c1 + water (O) | -95.6 | -89.1 |
| N#Cc1ccc(-c2ccnc(O)c2)cc1 + water (O) → NC(=O)c1ccc(-c2ccnc(O)c2)cc1 | -74.4 | -26.4 |
| CCc1c(C(=O)c2cc(C(C)(C)C)[nH]n2)ccc(C)c1C(Br)=CS + hydrogen chloride (Cl) → CCc1c(C(=O)c2cc(C(C)(C)C)[nH]n2)ccc(C)c1C(Br)C(S)Cl | -20.3 | 27.3 |
| CCc1c(C(=O)c2cc(C(C)(C)C)[nH]n2)ccc(C)c1C(Br)=CS + hydrogen cyanide (C#N) → CCc1c(C(O)(C#N)c2cc(C(C)(C)C)[nH]n2)ccc(C)c1C(Br)=CS | -24.3 | 24.3 |
| CCc1c(C(=O)c2cc(C(C)(C)C)[nH]n2)ccc(C)c1C(Br)=CS + hydrogen bromide (Br) → CCc1c(C(=O)c2cc(C(C)(C)C)[nH]n2)ccc(C)c1C(Br)C(S)Br | -29.7 | 19.6 |
| CCc1c(C(=O)c2cc(C(C)(C)C)[nH]n2)ccc(C)c1C(Br)=CS + water (O) → CCc1c(C(O)(O)c2cc(C(C)(C)C)[nH]n2)ccc(C)c1C(Br)=CS | -3.5 | 45.9 |